Distorted molecules: calculated forces (eV/Å, ±0.009) and positions (Å); atoms in the order of the SMILES, hydrogens last

CN(C)[C@@H]1CC[C@@H]1[S@@](C)=O:

Energy above the relaxed shape: 0.440 eV

atom Fx Fy Fz x y z
C1 0.034 -0.206 -0.613 -0.063 -2.355 0.610
N2 1.004 1.029 0.273 -0.608 -1.421 -0.365
C3 0.674 -1.237 -0.441 -1.818 -1.901 -0.967
C4 -1.669 -0.411 -0.192 -0.799 -0.122 0.252
C5 3.482 -1.505 -1.080 -1.376 1.019 -0.642
C6 -1.083 0.791 1.210 -0.435 1.974 0.081
C7 1.472 0.026 1.202 0.378 0.784 0.573
S8 0.290 -1.281 1.024 1.838 0.491 -0.491
C9 -2.729 1.633 -0.137 2.787 1.890 0.118
O10 -0.503 1.048 -0.697 2.543 -0.708 0.117
H11 -0.290 -0.059 -0.024 0.881 -1.974 1.009
H12 0.066 0.036 0.107 0.138 -3.297 0.095
H13 -0.082 -0.047 0.450 -0.798 -2.551 1.389
H14 -0.123 0.568 -0.482 -2.191 -1.235 -1.712
H15 -0.835 -0.200 0.707 -2.587 -2.064 -0.242
H16 -0.149 0.532 0.291 -1.604 -2.871 -1.463
H17 0.579 0.056 -0.366 -1.471 -0.205 1.156
H18 -3.097 0.627 0.149 -2.376 1.163 -0.654
H19 -0.183 0.204 0.557 -1.024 0.831 -1.681
H20 0.307 0.266 -0.348 0.047 2.749 -0.482
H21 0.453 -0.314 -0.522 -0.963 2.465 0.933
H22 -0.322 0.016 -1.184 0.765 0.779 1.638
H23 1.734 -0.018 -0.890 3.716 1.834 -0.336
H24 0.098 -0.103 0.719 2.870 1.792 1.178
H25 0.870 -1.451 0.288 2.255 2.877 -0.139

C=CCC(=O)C(=O)Br:

Energy above the relaxed shape: 2.469 eV

atom Fx Fy Fz x y z
C1 -0.003 -3.973 -1.243 -1.501 0.580 1.196
C2 -0.515 -0.120 -2.773 -1.212 -0.308 0.233
C3 3.489 5.679 6.257 -0.392 0.084 -1.031
C4 -8.278 -5.254 -7.043 1.061 -0.420 -0.910
O5 3.073 1.418 1.996 1.088 -1.415 -1.702
C6 3.748 4.020 3.880 1.900 0.016 0.063
O7 -0.754 -1.443 -0.960 1.891 1.129 0.577
Br8 1.314 -1.419 0.507 3.227 -1.152 0.516
H9 -1.256 -0.034 1.661 -1.988 0.138 1.995
H10 1.262 2.899 0.151 -1.007 1.454 1.275
H11 0.830 1.525 1.023 -1.727 -1.318 0.048
H12 -1.354 -1.274 -3.452 -0.830 -0.074 -1.909
H13 -1.558 -2.023 -0.006 -0.106 1.262 -0.976

C/C=N/OC(=O)Cc1cccs1:

Energy above the relaxed shape: 0.371 eV

atom Fx Fy Fz x y z
C1 -0.005 -0.017 -0.009 -3.339 -0.595 0.086
C2 -0.043 0.000 -0.026 -2.186 -1.225 -0.611
N3 0.036 -0.005 -0.002 -1.071 -1.310 -0.006
O4 -0.014 -0.004 0.001 -0.128 -1.948 -0.853
C5 -0.162 0.040 -0.014 1.157 -1.873 -0.396
O6 0.048 0.006 0.020 2.002 -2.438 -1.028
C7 -5.708 1.459 -1.803 1.431 -1.047 0.841
C8 -0.068 0.085 -0.035 1.373 0.421 0.523
C9 -0.002 -0.010 0.031 2.137 1.099 -0.388
C10 -0.029 0.004 0.018 1.844 2.490 -0.428
C11 0.010 0.002 -0.012 0.863 2.840 0.456
S12 0.019 0.000 -0.012 0.289 1.482 1.325
H13 0.019 0.010 0.000 -4.168 -1.299 0.162
H14 -0.002 0.000 -0.001 -3.692 0.265 -0.482
H15 -0.002 0.001 0.005 -3.047 -0.271 1.080
H16 0.000 0.004 0.011 -2.289 -1.602 -1.625
H17 -0.074 0.028 -0.051 0.724 -1.296 1.627
H18 5.963 -1.589 1.892 2.314 -1.288 1.122
H19 0.005 -0.005 -0.015 2.880 0.614 -1.003
H20 0.004 0.000 0.001 2.337 3.194 -1.079
H21 0.006 -0.010 -0.002 0.447 3.816 0.638